## Calculated reaction enthalpies from bond strengths (isolated molecules, 298.15 K, bond dissociation enthalpies in kJ/mol, ±3 kJ/mol)

O=C(NCCc1ccccc1)OCC1CC1 + O → O=C(NCO)OCC1CC1 + Cc1ccccc1; broken C-C in O=C(NCCc1ccccc1)OCC1CC1 307.3, O-H in O 496.4; formed C-O in O=C(NCO)OCC1CC1 390.5, C-H in Cc1ccccc1 374.7; ΔH 803.7 - 765.2 = 38.5 kJ/mol

CSc1nccc(NC(C)=O)n1 + C → CSC + CC(=O)Nc1ccncn1; broken S-C in CSc1nccc(NC(C)=O)n1 363.0, C-H in C 438.0; formed S-C in CSC 304.5, C-H in CC(=O)Nc1ccncn1 455.5; ΔH 801.0 - 760.0 = 41.0 kJ/mol